Bond lengths and angles (computed, isolated molecules, atoms numbered as in the SMILES, hydrogens last):

CC/C=C/C1CCC1

bond   length (Å)
C1-C2  1.527
C2-C3  1.496
C3=C4  1.334
C4-C5  1.485
C5-C6  1.551
C6-C7  1.543
C7-C8  1.543
C8-C5  1.551

angle     value (degrees)
C1-C2-C3  112.0
C2-C3-C4  125.0
C3-C4-C5  125.0
C4-C5-C6  118.8
C4-C5-C8  118.9
C6-C5-C8  87.4
C5-C6-C7  88.5
C6-C7-C8  87.9
C7-C8-C5  88.5

CC/C=C\C1CCC1

bond   length (Å)
C1-C2  1.528
C2-C3  1.498
C3=C4  1.337
C4-C5  1.486
C5-C6  1.552
C6-C7  1.543
C7-C8  1.543
C8-C5  1.551

angle     value (degrees)
C1-C2-C3  111.6
C2-C3-C4  127.4
C3-C4-C5  127.8
C4-C5-C6  118.4
C4-C5-C8  118.1
C6-C5-C8  87.3
C5-C6-C7  88.5
C6-C7-C8  87.9
C7-C8-C5  88.5

CC/C(Cc1cccs1)=N\O

bond     length (Å)
C1-C2    1.531
C2-C3    1.500
C3-C4    1.505
C4-C5    1.499
C5:C6    1.367
C6:C7    1.423
C7:C8    1.365
C8:S9    1.713
C3=N10   1.279
N10-O11  1.409
S9:C5    1.721

angle       value (degrees)
C1-C2-C3    112.3
C2-C3-C4    119.7
C2-C3-N10   124.9
C4-C3-N10   115.4
C3-C4-C5    111.7
C4-C5-C6    128.3
C4-C5-S9    120.8
C6-C5-S9    110.8
C5-C6-C7    113.1
C6-C7-C8    112.2
C7-C8-S9    111.6
C8-S9-C5    92.3
C3-N10-O11  111.3